# Enthalpies of isomers (calculated, gas phase, 298.15 K, machine-learned potential, ±1 kJ/mol)

## C9H13F2NO3

isomer,ΔH relative to the lowest isomer listed (kJ/mol)
O=[N+]([O-])[C@@]1(C(F)F)CC[C@@H]2CCOC[C@H]21,0
O=[N+]([O-])[C@@]1(C(F)F)CC[C@H]2CCOC[C@H]21,3
O=[N+]([O-])[C@@]1(C(F)F)CC[C@H]2CCOC[C@@H]21,3
O=[N+]([O-])[C@@]1(C(F)F)CC[C@@H]2CCOC[C@@H]21,5

## C10H14O

isomer,ΔH relative to the lowest isomer listed (kJ/mol)
C=C(C)/C=C/[C@@H](C=O)C(=C)C,0
C=C(C)/C=C\[C@@H](C=O)C(=C)C,13